Tautomers (calculated, isolated molecules, 298.15 K, ±0.5 kcal/mol)

tautomer A	tautomer B	ΔH (A to B) (kcal/mol)	ΔG (A to B) (kcal/mol)
O=CCC=Cc1ccc(Cl)cc1	OC=CC=Cc1ccc(Cl)cc1	2.9	3.3